Computed positions (Å), a relaxed molecule. Atoms in no particular order

22
C8H10O3S
C -0.60 0.49 -0.31
C 0.24 0.21 1.92
C -1.60 -0.45 -0.10
C -0.76 -0.75 2.14
H -2.30 -0.68 -0.89
O 1.85 0.78 -1.86
O 0.42 1.72 -3.64
H 0.21 -1.47 -2.23
H -0.74 -0.79 -3.60
S 0.62 0.82 -2.57
O -0.57 1.14 -1.55
H -2.44 -1.80 1.33
H 2.19 0.78 2.60
H -0.82 -1.24 3.10
H 1.01 -1.11 -3.78
C -1.67 -1.07 1.14
C 0.23 -0.81 -3.09
H 0.87 1.48 3.52
C 1.20 0.58 3.01
C 0.31 0.83 0.67
H 1.07 1.56 0.46
H 1.28 -0.21 3.75

Bonds of each atom but hydrogen, with their lengths:
C1: C3 1.39, O11 1.40, C20 1.38
C2: C4 1.40, C19 1.50, C20 1.40
C3: C1 1.39, H5 1.08, C16 1.39
C4: C2 1.40, H14 1.08, C16 1.39
O6: S10 1.42
O7: S10 1.41
S10: O6 1.42, O7 1.41, O11 1.60, C17 1.75
O11: C1 1.40, S10 1.60
C16: C3 1.39, C4 1.39, H12 1.08
C17: H8 1.08, H9 1.10, S10 1.75, H15 1.08
C19: C2 1.50, H13 1.09, H18 1.09, H22 1.09
C20: C1 1.38, C2 1.40, H21 1.07

Double bonds: O6=S10, O7=S10
Aromatic bonds: C1:C3, C1:C20, C2:C4, C2:C20, C3:C16, C4:C16

SMILES: Cc1cccc(OS(C)(=O)=O)c1

Atoms in the order of the SMILES: C19, C2, C4, C16, C3, C1, O11, S10, C17, O6, O7, C20